**Conformers (calculated, isolated molecules, atoms numbered as in the SMILES, hydrogens last, from a machine-learned potential, ±0.4 kJ/mol)**

CSCCCC=O:

conformer  shape                                                                   energy above the lowest (kJ/mol)
1          C1-S2-C3-C4 70°; S2-C3-C4-C5 62°; C3-C4-C5-C6 71°; C4-C5-C6-O7 2°       0.00
2          C1-S2-C3-C4 -178°; S2-C3-C4-C5 63°; C3-C4-C5-C6 68°; C4-C5-C6-O7 5°     2.19
3          C1-S2-C3-C4 -177°; S2-C3-C4-C5 -63°; C3-C4-C5-C6 -173°; C4-C5-C6-O7 2°  4.20
4          C1-S2-C3-C4 -73°; S2-C3-C4-C5 177°; C3-C4-C5-C6 70°; C4-C5-C6-O7 3°     4.46
5          C1-S2-C3-C4 176°; S2-C3-C4-C5 175°; C3-C4-C5-C6 70°; C4-C5-C6-O7 4°     5.05

CSCCCC=[N+]=[N-]:

conformer  shape                                                                   energy above the lowest (kJ/mol)
1          C1-S2-C3-C4 163°; S2-C3-C4-C5 -64°; C3-C4-C5-C6 -58°; C4-C5-C6-N7 90°   0.00
2          C1-S2-C3-C4 -68°; S2-C3-C4-C5 -59°; C3-C4-C5-C6 -60°; C4-C5-C6-N7 -36°  1.51
3          C1-S2-C3-C4 64°; S2-C3-C4-C5 55°; C3-C4-C5-C6 55°; C4-C5-C6-N7 85°      1.56
4          C1-S2-C3-C4 -74°; S2-C3-C4-C5 176°; C3-C4-C5-C6 -65°; C4-C5-C6-N7 -24°  1.96
5          C1-S2-C3-C4 -178°; S2-C3-C4-C5 179°; C3-C4-C5-C6 -65°; C4-C5-C6-N7 99°  3.13

CSCCCCCO:

conformer  shape                                                                                        energy above the lowest (kJ/mol)
1          C1-S2-C3-C4 71°; S2-C3-C4-C5 180°; C3-C4-C5-C6 -179°; C4-C5-C6-C7 -179°; C5-C6-C7-O8 -62°    0.00
2          C1-S2-C3-C4 179°; S2-C3-C4-C5 179°; C3-C4-C5-C6 179°; C4-C5-C6-C7 178°; C5-C6-C7-O8 63°      0.44
3          C1-S2-C3-C4 72°; S2-C3-C4-C5 180°; C3-C4-C5-C6 -175°; C4-C5-C6-C7 -61°; C5-C6-C7-O8 -57°     0.91
4          C1-S2-C3-C4 -180°; S2-C3-C4-C5 -180°; C3-C4-C5-C6 -179°; C4-C5-C6-C7 179°; C5-C6-C7-O8 -61°  1.19
5          C1-S2-C3-C4 -62°; S2-C3-C4-C5 -59°; C3-C4-C5-C6 -175°; C4-C5-C6-C7 -178°; C5-C6-C7-O8 65°    1.20